Calculated conformers (gas phase, atoms numbered as in the SMILES, hydrogens last, from a machine-learned potential, ±0.4 kJ/mol)

N#Cc1ccc(C(=C=O)C[SiH3])cc1

{"conformer": "1", "shape": "C5-C6-C7-C8 -8°; C6-C7-C10-Si11 -75°", "energy_above_the_lowest_kj_per_mol": 0.00}
{"conformer": "2", "shape": "C5-C6-C7-C8 -179°; C6-C7-C10-Si11 180°", "energy_above_the_lowest_kj_per_mol": 0.31}

CCc1cccc([S@@](C)=O)c1

{"conformer": "1", "shape": "C1-C2-C3-C4 91°; C6-C7-S8-C9 79°", "energy_above_the_lowest_kj_per_mol": 0.00}
{"conformer": "2", "shape": "C1-C2-C3-C4 91°; C6-C7-S8-C9 -103°", "energy_above_the_lowest_kj_per_mol": 0.85}
{"conformer": "3", "shape": "C1-C2-C3-C4 85°; C6-C7-S8-C9 -107°", "energy_above_the_lowest_kj_per_mol": 0.86}
{"conformer": "4", "shape": "C1-C2-C3-C4 14°; C6-C7-S8-C9 78°", "energy_above_the_lowest_kj_per_mol": 3.55}
{"conformer": "5", "shape": "C1-C2-C3-C4 34°; C6-C7-S8-C9 -105°", "energy_above_the_lowest_kj_per_mol": 4.58}

N=CC(F)F

{"conformer": "1", "shape": "N1-C2-C3-F4 -8°", "energy_above_the_lowest_kj_per_mol": 0.00}
{"conformer": "2", "shape": "N1-C2-C3-F4 121°", "energy_above_the_lowest_kj_per_mol": 3.53}